One bond to hydrogen stretched or pressed: calculated positions (Å) and forces (eV/Å, ±0.009); atoms in the order of the SMILES, hydrogens last

molecule,bond,relaxed length (Å),length (Å),"force on H, away from its neighbour (eV/Å)",energy above the relaxed shape (eV)
O/C=C(\O)CCF,C2–H9,1.08,0.99,4.01,0.16
COC(=O)C/C(O)=C\C1CC1,C8–H18,1.08,1.30,-4.10,0.54
CO/C=N/COC(C)=O,C8–H18,1.07,1.29,-4.14,0.55

**O/C=C(\O)CCF**

atom,x (Å),y (Å),z (Å),Fx (eV/Å),Fy (eV/Å),Fz (eV/Å)
O1,1.44,-2.55,0.04,0.09,0.01,0.06
C2,0.50,-1.69,-0.43,2.66,1.76,2.18
C3,0.52,-0.38,-0.18,0.11,-0.01,0.07
O4,1.58,0.11,0.55,-0.01,-0.02,-0.02
C5,-0.50,0.59,-0.68,0.00,0.00,0.00
C6,-1.27,1.27,0.43,-0.01,0.01,0.01
F7,-0.38,1.99,1.24,-0.01,-0.01,-0.01
H8,2.06,-2.03,0.57,-0.01,-0.02,-0.01
H9,-0.19,-2.12,-1.00,-2.80,-1.74,-2.28
H10,1.29,0.90,1.02,-0.01,0.03,0.01
H11,-1.21,0.07,-1.32,-0.01,0.00,-0.01
H12,-0.01,1.36,-1.29,0.00,0.00,0.00
H13,-2.00,1.98,0.04,0.01,-0.01,0.00
H14,-1.77,0.54,1.07,0.01,0.01,0.00

**COC(=O)C/C(O)=C\C1CC1**

atom,x (Å),y (Å),z (Å),Fx (eV/Å),Fy (eV/Å),Fz (eV/Å)
C1,0.80,-2.12,-2.96,0.05,0.00,0.00
O2,0.65,-1.76,-1.58,0.01,-0.01,-0.01
C3,-0.58,-1.36,-1.24,-0.03,0.02,-0.04
O4,-1.49,-1.28,-2.03,0.02,-0.01,0.02
C5,-0.70,-1.03,0.23,0.01,0.01,0.05
C6,-1.47,0.24,0.46,-0.24,0.24,0.00
O7,-2.70,0.30,-0.12,0.00,-0.03,-0.01
C8,-1.06,1.23,1.25,-2.18,2.84,0.46
C9,0.23,1.26,2.00,-0.12,0.14,0.05
C10,1.11,2.47,1.87,0.02,0.01,-0.04
C11,1.55,1.16,1.28,-0.01,0.04,-0.05
H12,0.13,-2.93,-3.21,-0.02,-0.02,-0.01
H13,1.83,-2.43,-3.06,-0.03,0.01,0.00
H14,0.58,-1.27,-3.59,0.00,0.01,0.00
H15,0.28,-0.98,0.68,0.02,-0.01,0.00
H16,-1.25,-1.86,0.68,0.00,0.01,0.00
H17,-2.68,-0.26,-0.92,0.00,-0.01,-0.01
H18,-1.87,2.23,1.40,2.53,-3.19,-0.49
H19,0.21,0.82,2.99,-0.02,0.00,0.00
H20,1.62,2.83,2.75,0.01,-0.01,0.02
H21,0.79,3.23,1.18,-0.01,-0.03,0.02
H22,2.35,0.62,1.77,0.00,-0.02,0.01
H23,1.52,1.06,0.20,0.01,0.00,0.00

**CO/C=N/COC(C)=O**

atom,x (Å),y (Å),z (Å),Fx (eV/Å),Fy (eV/Å),Fz (eV/Å)
C1,-1.35,1.51,-2.49,-0.01,-0.03,0.02
O2,-1.50,0.11,-2.27,-0.01,0.03,0.00
C3,-1.33,-0.29,-1.01,-0.01,-0.06,-0.01
N4,-1.08,0.51,-0.05,0.01,0.03,0.00
C5,-0.93,-0.12,1.23,-0.01,0.00,-0.01
O6,0.42,-0.01,1.68,0.11,0.01,0.03
C7,1.27,-0.92,1.14,0.04,-0.24,-0.11
C8,2.68,-0.67,1.59,2.14,-2.61,-1.13
O9,0.92,-1.81,0.41,-0.04,0.03,0.00
H10,-1.50,1.66,-3.55,0.00,0.01,-0.01
H11,-0.37,1.85,-2.18,0.01,0.01,-0.01
H12,-2.10,2.06,-1.92,0.01,0.00,-0.01
H13,-1.44,-1.37,-0.92,0.00,0.02,0.00
H14,-1.50,0.44,1.97,-0.01,0.00,0.00
H15,-1.23,-1.17,1.24,0.00,-0.01,0.00
H16,2.71,-0.59,2.67,0.10,-0.13,-0.03
H17,3.02,0.28,1.18,0.11,-0.14,-0.06
H18,3.44,-1.63,1.18,-2.44,3.08,1.31